Computed bonds broken and formed (isolated molecules, 298.15 K, bond dissociation enthalpies in kJ/mol, ±2 kJ/mol):

Clc1cccc(OCCc2ccccc2)c1 + hydrogen peroxide (OO) -> water (O) + Oc1cc(Cl)cc(OCCc2ccccc2)c1: ΔH -281.5 kJ/mol
  broken: H-C in Clc1cccc(OCCc2ccccc2)c1 471.8, O-O in hydrogen peroxide (OO) 209.5
  formed: H-O in water (O) 496.4, C-O in Oc1cc(Cl)cc(OCCc2ccccc2)c1 466.4

C=CS(=O)(=O)CCCC(C)=O + hydrogen ([H][H]) -> 2-butanone (CCC(C)=O) + C=CS(C)(=O)=O: ΔH -29.5 kJ/mol
  broken: C-C in C=CS(=O)(=O)CCCC(C)=O 396.8, H-H in hydrogen ([H][H]) 435.4
  formed: C-H in 2-butanone (CCC(C)=O) 425.4, C-H in C=CS(C)(=O)=O 436.3